## Computed vibrations (gas phase, harmonic)

### C=C[C@]1([C@@H](O)c2nonc2S(=O)(=O)NC)C[C@H](O)N1C(F)F, C10H14F2N4O5S

Frequencies (harmonic, cm-1): 10, 39, 42, 54, 74, 75, 88, 107, 114, 138, 146, 148, 173, 181, 223, 232, 238, 258, 278, 301, 329, 344, 355, 369, 401, 430, 435, 466, 489, 491, 516, 554, 576, 587, 596, 633, 640, 657, 669, 703, 736, 815, 849, 862, 888, 907, 924, 960, 960, 983, 1021, 1041, 1054, 1067, 1087, 1102, 1110, 1117, 1129, 1153, 1161, 1165, 1166, 1209, 1212, 1233, 1260, 1270, 1305, 1320, 1325, 1337, 1348, 1390, 1404, 1406, 1418, 1438, 1443, 1453, 1454, 1467, 1473, 1482, 1509, 1523, 1582, 1689, 3046, 3052, 3081, 3094, 3099, 3137, 3156, 3174, 3175, 3179, 3252, 3586, 3742, 3812
Zero-point energy: 7.250 eV
Entropy at 298.15 K (vibrations below 60 cm^-1 counted as 60): 644.1 J/(mol K)
Rotational constants (GHz): 0.484, 0.166, 0.151

### C=C[C@]1([C@@H](O)c2nonc2S(=O)(=O)NC)C[C@@H](O)N1C(F)F, C10H14F2N4O5S

Frequencies (harmonic, cm-1): 31, 37, 46, 52, 65, 72, 75, 82, 116, 126, 131, 166, 178, 190, 221, 232, 245, 260, 285, 309, 322, 349, 360, 366, 407, 414, 437, 480, 496, 504, 536, 548, 566, 587, 611, 617, 636, 684, 720, 732, 760, 804, 843, 873, 895, 917, 923, 943, 962, 1011, 1031, 1034, 1043, 1066, 1077, 1103, 1113, 1125, 1152, 1157, 1160, 1167, 1172, 1220, 1224, 1233, 1264, 1268, 1279, 1311, 1336, 1354, 1360, 1386, 1408, 1414, 1421, 1445, 1459, 1460, 1462, 1483, 1495, 1506, 1510, 1526, 1599, 1695, 3013, 3033, 3033, 3066, 3116, 3130, 3138, 3162, 3173, 3192, 3251, 3492, 3669, 3829
Zero-point energy: 7.255 eV
Entropy at 298.15 K (vibrations below 60 cm^-1 counted as 60): 647.5 J/(mol K)
Rotational constants (GHz): 0.456, 0.167, 0.153

### C=C/C=C(/C(=O)c1ccc(C#N)cc1)C(C)(C)C, C16H17NO

Frequencies (harmonic, cm-1): 24, 43, 48, 67, 82, 114, 131, 183, 185, 198, 216, 245, 252, 258, 273, 294, 312, 343, 364, 395, 404, 410, 418, 435, 481, 546, 549, 581, 627, 651, 678, 708, 713, 767, 783, 836, 862, 874, 894, 927, 944, 950, 952, 966, 977, 990, 1004, 1027, 1038, 1055, 1058, 1107, 1125, 1190, 1201, 1217, 1246, 1251, 1259, 1294, 1317, 1326, 1335, 1386, 1402, 1405, 1432, 1435, 1453, 1485, 1493, 1495, 1508, 1513, 1528, 1538, 1606, 1621, 1654, 1678, 1713, 2281, 3030, 3033, 3038, 3099, 3104, 3110, 3123, 3126, 3146, 3148, 3148, 3199, 3203, 3210, 3213, 3216, 3247
Zero-point energy: 7.812 eV
Entropy at 298.15 K (vibrations below 60 cm^-1 counted as 60): 567.2 J/(mol K)
Rotational constants (GHz): 0.748, 0.222, 0.197

### COC(=O)[C@H]1OC[C@H]1F, C5H7FO3

Frequencies (harmonic, cm-1): 55, 92, 105, 152, 195, 226, 333, 390, 405, 490, 678, 711, 809, 878, 915, 995, 1007, 1031, 1088, 1108, 1160, 1184, 1187, 1216, 1244, 1260, 1282, 1339, 1381, 1410, 1480, 1497, 1508, 1517, 1819, 3068, 3069, 3110, 3126, 3144, 3152, 3184
Zero-point energy: 3.348 eV
Entropy at 298.15 K (vibrations below 60 cm^-1 counted as 60): 390.6 J/(mol K)
Rotational constants (GHz): 2.988, 1.234, 1.058

### O=C(O)[C@H](Cc1ccco1)c1ccncc1, C12H11NO3

Frequencies (harmonic, cm-1): 28, 36, 38, 46, 79, 103, 154, 186, 250, 308, 337, 348, 383, 460, 505, 585, 609, 618, 640, 659, 678, 739, 746, 754, 758, 809, 822, 841, 879, 889, 899, 935, 958, 979, 987, 1005, 1010, 1029, 1062, 1095, 1103, 1111, 1153, 1179, 1190, 1224, 1244, 1244, 1257, 1278, 1289, 1336, 1354, 1377, 1418, 1423, 1450, 1477, 1531, 1553, 1612, 1646, 1651, 1810, 3054, 3090, 3124, 3172, 3174, 3190, 3195, 3258, 3269, 3292, 3764
Zero-point energy: 5.749 eV
Entropy at 298.15 K (vibrations below 60 cm^-1 counted as 60): 495.1 J/(mol K)
Rotational constants (GHz): 0.659, 0.477, 0.334

### C[S@](=O)[SiH2]OCB(O)O, C2H9BO4SSi

Frequencies (harmonic, cm-1): 20, 35, 45, 83, 118, 141, 175, 210, 228, 283, 316, 364, 443, 478, 499, 588, 603, 662, 680, 726, 794, 830, 874, 908, 934, 945, 970, 1021, 1035, 1060, 1101, 1257, 1300, 1328, 1420, 1449, 1475, 1480, 1484, 2273, 2302, 3018, 3035, 3063, 3139, 3149, 3818, 3862
Zero-point energy: 3.473 eV
Entropy at 298.15 K (vibrations below 60 cm^-1 counted as 60): 464.3 J/(mol K)
Rotational constants (GHz): 2.810, 0.447, 0.444